Computed electron affinities of radicals (gas phase, 298.15 K, machine-learned potential, ±0.018 eV)

| radical | anion | electron affinity (eV) |
| --- | --- | --- |
| CO[O] | CO[O-] | 1.169 |
| COCCO[O] | COCCO[O-] | 1.470 |
| COCO[O] | COCO[O-] | 1.538 |
| N#CCCO[O] | N#CCCO[O-] | 1.943 |
| N#C[CH]COO | N#C[CH-]COO | 2.034 |
| N#CCO[O] | N#CCO[O-] | 2.060 |
| CS(=O)CO[O] | CS(=O)CO[O-] | 2.237 |
| [CH2]S(=O)COO | [CH2-]S(=O)COO | 2.444 |